**Electron affinities of radicals, computed (isolated molecules, 298.15 K, machine-learned potential, ±0.02 eV)**

radical: anion; electron affinity (eV)
- [CH2]C(=O)C12CCCCC1C2: [CH2-]C(=O)C12CCCCC1C2; 1.863